**Geometry of CCOc1ccnc([C@@H](O)[C@@H]2CN[C@@H]3SCCC[C@H]3C2)n1, C15H23N3O2S (calculated, isolated molecules, Å, at the energy minimum)**

44
CCOc1ccnc([C@@H](O)[C@@H]2CN[C@@H]3SCCC[C@H]3C2)n1 C15H23N3O2S
O -3.210 -1.866 0.010
H 1.128 4.549 1.923
H 1.472 2.874 0.129
H -0.304 1.134 3.323
C 1.034 3.486 2.137
C 1.674 1.159 1.414
H 1.657 0.490 -1.648
H 0.985 2.324 -3.204
H -0.220 1.034 -3.199
H 2.045 0.935 2.421
H -3.208 -0.844 2.295
H 2.806 0.630 -2.995
C -1.303 -1.342 1.395
C 0.233 0.678 1.295
H 0.523 -1.087 2.478
O 1.630 -0.985 -3.101
H 1.172 -3.478 -3.606
H -3.067 -2.774 -0.289
H -2.079 -0.209 -0.287
C -0.478 -3.726 -2.237
H 0.929 1.171 -4.543
C 0.804 1.282 -3.467
H -1.329 -2.403 1.664
C 0.137 -0.835 1.484
H -0.654 -4.770 -2.458
C -1.938 -1.253 -0.006
H 0.784 -1.336 0.762
N -2.060 0.889 2.267
H -0.136 0.940 0.298
H -1.843 -0.823 3.410
C 1.779 0.399 -2.726
N -1.285 -3.165 -1.317
H -2.487 1.199 1.402
C 1.821 2.650 1.140
S -0.744 3.152 2.112
H 1.408 3.317 3.149
C -1.062 -1.886 -1.056
C 0.522 -3.030 -2.872
C 0.660 -1.683 -2.510
C -0.684 1.351 2.317
N -0.125 -1.107 -1.617
C -2.162 -0.562 2.398
H 2.874 2.935 1.195
H 2.298 0.587 0.722

Rotational constants (GHz): 0.404, 0.218, 0.160